A relaxed molecule, calculated positions (pm). Atoms in the order of the SMILES, hydrogens last

**C=C[C@@H](N/C=C\F)C(C)=O**

Positions:
C1 148.9 179.1 41.7
C2 107.1 64.3 -11.2
C3 -14.6 -10.9 36.7
N4 -111.1 -38.0 -67.4
C5 -153.0 67.3 -147.2
C6 -192.9 56.0 -273.6
F7 -187.6 -64.1 -335.7
C8 32.4 -144.4 94.2
C9 90.0 -141.4 232.9
O10 24.7 -245.5 28.4
H11 236.3 230.1 4.0
H12 96.1 225.1 124.3
H13 159.7 19.5 -94.8
H14 -61.6 46.7 117.0
H15 -91.7 -124.4 -116.3
H16 -158.1 164.7 -100.8
H17 -232.6 135.3 -334.4
H18 160.4 -59.1 243.1
H19 9.1 -124.5 304.1
H20 138.4 -236.0 254.8